Enthalpies of homolysis (computed, isolated molecules, 298.15 K, some bonds left out, ±0.5 kcal/mol)

CCC(C)(C)CSC

| bond | radicals formed | enthalpy of homolysis (kcal/mol) |
| --- | --- | --- |
| C-S | CCC(C)(C)C[S] + methyl radical ([CH3]) | 72.0 |
| C-S | [CH2]C(C)(C)CC + C[S] | 73.2 |
| C-C | CC[C](C)C + [CH2]SC | 78.4 |
| C-C | ethyl radical ([CH2]C) + CSC[C](C)C | 83.4 |
| C-C | CC[C](C)CSC + methyl radical ([CH3]) | 84.8 |
| C-C | methyl radical ([CH3]) + [CH2]C(C)(C)CSC | 89.1 |
| C-H | CCC(C)(C)[CH]SC + hydrogen atom ([H]) | 92.1 |
| C-H | [CH2]SCC(C)(C)CC + hydrogen atom ([H]) | 93.1 |
| C-H | [CH2]CC(C)(C)CSC + hydrogen atom ([H]) | 100.6 |
| C-H | [CH2]C(C)(CC)CSC + hydrogen atom ([H]) | 101.9 |

CN(CF)C(=O)CC#N

| bond | radicals formed | enthalpy of homolysis (kcal/mol) |
| --- | --- | --- |
| C-C | CN([C]=O)CF + [CH2]C#N | 76.6 |
| C-H | CN(CF)C(=O)[CH]C#N + hydrogen atom ([H]) | 92.8 |
| C-N | methyl radical ([CH3]) + N#CCC(=O)[N]CF | 93.9 |
| C-N | C[N]CF + N#CC[C]=O | 94.0 |
| C-N | C[N]C(=O)CC#N + [CH2]F | 95.8 |
| C-H | [CH2]N(CF)C(=O)CC#N + hydrogen atom ([H]) | 96.4 |
| C-H | CN([CH]F)C(=O)CC#N + hydrogen atom ([H]) | 99.4 |
| C-F | [CH2]N(C)C(=O)CC#N + fluorine atom ([F]) | 108.8 |
| C-C | [CH2]C(=O)N(C)CF + [C]#N | 114.5 |

CCN1CCN(OC)CC1

| bond | radicals formed | enthalpy of homolysis (kcal/mol) |
| --- | --- | --- |
| C-O | CCN1CCN([O])CC1 + methyl radical ([CH3]) | 54.3 |
| N-O | CCN1CC[N]CC1 + methoxy radical (C[O]) | 55.6 |
| C-N | ethyl radical ([CH2]C) + CON1CC[N]CC1 | 80.2 |
| C-C | methyl radical ([CH3]) + [CH2]N1CCN(OC)CC1 | 81.8 |
| C-H | C[CH]N1CCN(OC)CC1 + hydrogen atom ([H]) | 92.4 |
| C-H | CCN1[CH]CN(OC)CC1 + hydrogen atom ([H]) | 93.1 |
| C-H | CCN1C[CH]N(OC)CC1 + hydrogen atom ([H]) | 96.2 |
| C-H | [CH2]ON1CCN(CC)CC1 + hydrogen atom ([H]) | 97.6 |
| C-H | [CH2]CN1CCN(OC)CC1 + hydrogen atom ([H]) | 101.1 |